Calculated forces (±9 meV/Å), one bond to hydrogen stretched or pressed. Atoms in the order of the SMILES, hydrogens last

| molecule | bond | relaxed length (Å) | length (Å) | force on H, away from its neighbour (meV/Å) | energy above the relaxed shape (meV) |
| --- | --- | --- | --- | --- | --- |
| COS(=O)(=O)c1cccc(B(O)O)c1 | C1–H15 | 1.089 | 1.416 | -4456 | 987 |
| OCC/C=C(/CF)C1CC1 | C2–H13 | 1.088 | 1.306 | -3943 | 527 |
| Oc1cccnc1CCl | O1–H10 | 0.960 | 1.152 | -5214 | 624 |
| COC(=O)/C=C(\O)CC(=O)O | C5–H15 | 1.077 | 0.991 | 3947 | 155 |
| C=C(C)/C(Cc1ccc(OC)cc1)=N\O | C1–H17 | 1.082 | 0.996 | 3898 | 155 |
| C=C(C)[C@@H]1C(=O)NC(=O)[C@H]1N | C3–H15 | 1.092 | 1.309 | -3859 | 515 |